Enthalpies of isomers of C4H9NOS2 (computed, isolated molecules, 298.15 K, ±0.8 kJ/mol):

isomer: relative enthalpy (kJ/mol)
CS[N@]1C[C@H]1[S@](C)=O: 0
CS[N@]1C[C@H]1[S@@](C)=O: 1
CS[N@]1C[C@@H]1[S@](C)=O: 4
CS[N@]1C[C@@H]1[S@@](C)=O: 5